Bond strengths (computed, gas phase, 298.15 K, some bonds left out, ±0.6 kcal/mol)

**N#Cc1nc(C2CC2)co1**

bond: radicals formed; bond dissociation enthalpy (kcal/mol)
C-C: [C]#N + [c]1nc(C2CC2)co1; 130.9
C-C: N#Cc1n[c]co1 + [CH]1CC1; 120.1
C-H: N#Cc1nc([C]2CC2)co1 + [H]; 99.2
C-H: N#Cc1nc(C2[CH]C2)co1 + [H]; 106.6
C-H: N#Cc1nc(C2CC2)[c]o1 + [H]; 121.8

**C=Cc1cccc([Si](C)(C)C)c1**

C-C: [CH]=C + C[Si](C)(C)c1c[c]ccc1; 115.5
C-Si: C=Cc1c[c]ccc1 + C[Si](C)C; 103.0
C-Si: C=Cc1cccc([Si](C)C)c1 + [CH3]; 91.4
C-H: [CH]=Cc1cccc([Si](C)(C)C)c1 + [H]; 110.9
C-H: C=[C]c1cccc([Si](C)(C)C)c1 + [H]; 103.2
C-H: C=Cc1[c]ccc([Si](C)(C)C)c1 + [H]; 111.9
C-H: C=Cc1c[c]cc([Si](C)(C)C)c1 + [H]; 112.1
C-H: C=Cc1cc[c]c([Si](C)(C)C)c1 + [H]; 111.3
C-H: [CH2][Si](C)(C)c1cccc(C=C)c1 + [H]; 101.5
C-H: C=Cc1[c]c([Si](C)(C)C)ccc1 + [H]; 110.1

**COc1ccc(C2OC2C2CC2)cc1**

C-O: [CH3] + [O]c1ccc(C2OC2C2CC2)cc1; 63.7
C-O: C[O] + [c]1ccc(C2OC2C2CC2)cc1; 101.2
C-C: COc1cc[c]cc1 + [CH]1OC1C1CC1; 110.9
C-C: COc1ccc(C2[CH]O2)cc1 + [CH]1CC1; 104.9
C-H: [CH2]Oc1ccc(C2OC2C2CC2)cc1 + [H]; 97.5
C-H: COc1[c]cc(C2OC2C2CC2)cc1 + [H]; 112.4
C-H: COc1c[c]c(C2OC2C2CC2)cc1 + [H]; 112.7
C-H: COc1ccc([C]2OC2C2CC2)cc1 + [H]; 96.6
C-H: COc1ccc(C2O[C]2C2CC2)cc1 + [H]; 102.5
C-H: COc1ccc(C2OC2[C]2CC2)cc1 + [H]; 105.5
C-H: COc1ccc(C2OC2C2[CH]C2)cc1 + [H]; 109.3

**NCCNC(=O)OCO**

C-N: [NH2] + [CH2]CNC(=O)OCO; 87.9
C-C: [CH2]N + [CH2]NC(=O)OCO; 78.4
C-N: [CH2]CN + [NH]C(=O)OCO; 99.6
C-N: [NH]CCN + O=[C]OCO; 104.2
C-O: NCCN[C]=O + [O]CO; 99.1
C-O: NCCNC([O])=O + [CH2]O; 93.4
C-O: [CH2]OC(=O)NCCN + [OH]; 101.3
N-H: [NH]CCNC(=O)OCO + [H]; 100.2
C-H: N[CH]CNC(=O)OCO + [H]; 91.7
C-H: NC[CH]NC(=O)OCO + [H]; 92.9
N-H: NCC[N]C(=O)OCO + [H]; 109.6
C-H: NCCNC(=O)O[CH]O + [H]; 97.8
O-H: NCCNC(=O)OC[O] + [H]; 107.5

**COC(=O)COC(=O)c1cccc(C(C)C)c1**

C-O: [CH3] + CC(C)c1cccc(C(=O)OCC([O])=O)c1; 89.4
C-O: C[O] + CC(C)c1cccc(C(=O)OC[C]=O)c1; 100.4
C-C: CO[C]=O + [CH2]OC(=O)c1cccc(C(C)C)c1; 90.5
C-O: [CH2]C(=O)OC + CC(C)c1cccc(C([O])=O)c1; 82.7
C-O: COC(=O)C[O] + CC(C)c1cccc([C]=O)c1; 101.9
C-C: COC(=O)CO[C]=O + CC(C)c1c[c]ccc1; 109.2
C-C: COC(=O)COC(=O)c1c[c]ccc1 + C[CH]C; 101.3
C-C: C[CH]c1cccc(C(=O)OCC(=O)OC)c1 + [CH3]; 76.9
C-H: [CH2]OC(=O)COC(=O)c1cccc(C(C)C)c1 + [H]; 99.8
C-H: COC(=O)[CH]OC(=O)c1cccc(C(C)C)c1 + [H]; 92.0
C-H: COC(=O)COC(=O)c1[c]ccc(C(C)C)c1 + [H]; 114.0
C-H: COC(=O)COC(=O)c1c[c]cc(C(C)C)c1 + [H]; 112.8
C-H: COC(=O)COC(=O)c1cc[c]c(C(C)C)c1 + [H]; 112.2
C-H: [CH2]C(C)c1cccc(C(=O)OCC(=O)OC)c1 + [H]; 101.7
C-H: COC(=O)COC(=O)c1[c]c(C(C)C)ccc1 + [H]; 113.1

**O=C(Nc1cccc2c1SCCCC2)c1cnnc(Cl)n1**

C-N: O=[C]c1cnnc(Cl)n1 + [NH]c1cccc2c1SCCCC2; 92.8
C-N: [NH]C(=O)c1cnnc(Cl)n1 + [c]1cccc2c1SCCCC2; 119.3
C-C: O=[C]Nc1cccc2c1SCCCC2 + Clc1n[c]cnn1; 97.3
C-Cl: O=C(Nc1cccc2c1SCCCC2)c1cnn[c]n1 + [Cl]; 93.6
N-H: O=C([N]c1cccc2c1SCCCC2)c1cnnc(Cl)n1 + [H]; 103.7
C-H: O=C(Nc1[c]ccc2c1SCCCC2)c1cnnc(Cl)n1 + [H]; 113.6
C-H: O=C(Nc1c[c]cc2c1SCCCC2)c1cnnc(Cl)n1 + [H]; 112.9
C-H: O=C(Nc1cc[c]c2c1SCCCC2)c1cnnc(Cl)n1 + [H]; 112.9
C-H: O=C(Nc1cccc2c1S[CH]CCC2)c1cnnc(Cl)n1 + [H]; 93.5
C-H: O=C(Nc1cccc2c1SC[CH]CC2)c1cnnc(Cl)n1 + [H]; 97.7
C-H: O=C(Nc1cccc2c1SCC[CH]C2)c1cnnc(Cl)n1 + [H]; 98.3
C-H: O=C(Nc1cccc2c1SCCC[CH]2)c1cnnc(Cl)n1 + [H]; 90.2
C-H: O=C(Nc1cccc2c1SCCCC2)c1[c]nnc(Cl)n1 + [H]; 112.5

**CC(=O)Nc1ccc(C(C)C)cn1**

C-C: [CH3] + CC(C)c1ccc(N[C]=O)nc1; 88.4
C-N: C[C]=O + CC(C)c1ccc([NH])nc1; 86.6
C-N: CC([NH])=O + CC(C)c1cc[c]nc1; 110.9
C-C: CC(=O)Nc1cc[c]cn1 + C[CH]C; 102.5
C-C: C[CH]c1ccc(NC(C)=O)nc1 + [CH3]; 76.5
C-H: [CH2]C(=O)Nc1ccc(C(C)C)cn1 + [H]; 97.9
N-H: CC(=O)[N]c1ccc(C(C)C)cn1 + [H]; 101.1
C-H: CC(=O)Nc1[c]cc(C(C)C)cn1 + [H]; 114.0
C-H: CC(=O)Nc1c[c]c(C(C)C)cn1 + [H]; 111.7
C-H: C[C](C)c1ccc(NC(C)=O)nc1 + [H]; 86.9
C-H: [CH2]C(C)c1ccc(NC(C)=O)nc1 + [H]; 101.7
C-H: CC(=O)Nc1ccc(C(C)C)[c]n1 + [H]; 107.9

**N#CCC=CO**

C-C: [C]#N + [CH2]C=CO; 103.9
C-C: [CH2]C#N + [CH]=CO; 94.8
C-O: [CH]=CCC#N + [OH]; 110.1
C-H: N#C[CH]C=CO + [H]; 77.3
C-H: N#CC[C]=CO + [H]; 112.9
C-H: N#CCC=[C]O + [H]; 109.9
O-H: N#CCC=C[O] + [H]; 84.1